# Proton affinities of O=CC=CC1CCC1, calculated (gas phase, 298.15 K, machine-learned potential, ±0.5 kcal/mol)

ion formed: atom; proton affinity (kcal/mol)
[OH+]=CC=CC1CCC1: O; 202.5